**Computed enthalpies of homolysis (isolated molecules, 298.15 K, from a machine-learned potential, ±2 kJ/mol)**

Fc1nc(-c2ccccc2)co1:

bond: radicals formed; enthalpy of homolysis (kJ/mol)
C-F: fluorine atom, [F] + [c]1nc(-c2ccccc2)co1; 549.9
C-C: Fc1n[c]co1 + phenyl radical, [c]1ccccc1; 530.2
C-H: Fc1nc(-c2[c]cccc2)co1 + hydrogen atom, [H]; 470.2
C-H: Fc1nc(-c2c[c]ccc2)co1 + hydrogen atom, [H]; 472.0
C-H: Fc1nc(-c2cc[c]cc2)co1 + hydrogen atom, [H]; 473.0
C-H: Fc1nc(-c2ccccc2)[c]o1 + hydrogen atom, [H]; 510.1

C=C(N)C1CC1:

C-N: C=[C]C1CC1 + amino radical, [NH2]; 416.0
C-C: C=[C]N + [CH]1CC1; 449.2
C-H: [CH]=C(N)C1CC1 + hydrogen atom, [H]; 471.9
N-H: C=C([NH])C1CC1 + hydrogen atom, [H]; 368.3
C-H: C=C(N)[C]1CC1 + hydrogen atom, [H]; 406.2
C-H: C=C(N)C1[CH]C1 + hydrogen atom, [H]; 455.6

O=Cc1cc2cccc(O)c2[nH]1:

C-C: formyl radical, [CH]=O + Oc1cccc2c[c][nH]c12; 454.6
C-O: O=Cc1cc2ccc[c]c2[nH]1 + hydroxyl radical, [OH]; 469.2
C-H: O=[C]c1cc2cccc(O)c2[nH]1 + hydrogen atom, [H]; 386.7
C-H: O=Cc1[c]c2cccc(O)c2[nH]1 + hydrogen atom, [H]; 503.1
C-H: O=Cc1cc2[c]ccc(O)c2[nH]1 + hydrogen atom, [H]; 478.3
C-H: O=Cc1cc2c[c]cc(O)c2[nH]1 + hydrogen atom, [H]; 473.6
C-H: O=Cc1cc2cc[c]c(O)c2[nH]1 + hydrogen atom, [H]; 476.3
O-H: [O]c1cccc2cc(C=O)[nH]c12 + hydrogen atom, [H]; 339.8
N-H: O=CC1=Cc2cccc(O)c2[N]1 + hydrogen atom, [H]; 378.2

ClC1C=CC1:

C-Cl: chlorine atom, [Cl] + [CH]1C=CC1; 319.9
C-H: Cl[C]1C=CC1 + hydrogen atom, [H]; 376.8
C-H: ClC1[C]=CC1 + hydrogen atom, [H]; 475.5
C-H: ClC1C=[C]C1 + hydrogen atom, [H]; 469.7
C-H: ClC1[CH]C=C1 + hydrogen atom, [H]; 382.3

CC(=O)NC#CC1CS1:

C-C: methyl radical, [CH3] + O=[C]NC#CC1CS1; 384.5
C-N: acetyl radical, C[C]=O + [NH]C#CC1CS1; 321.0
C-N: CC([NH])=O + [C]#CC1CS1; 524.8
C-C: [C]#CNC(C)=O + [CH]1CS1; 477.4
C-H: [CH2]C(=O)NC#CC1CS1 + hydrogen atom, [H]; 412.2
N-H: CC(=O)[N]C#CC1CS1 + hydrogen atom, [H]; 385.9
C-H: CC(=O)NC#C[C]1CS1 + hydrogen atom, [H]; 390.4
C-H: CC(=O)NC#CC1[CH]S1 + hydrogen atom, [H]; 421.2

CCCC=COC:

C-C: methyl radical, [CH3] + [CH2]CC=COC; 374.9
C-C: ethyl radical, [CH2]C + [CH2]C=COC; 307.4
C-C: [CH2]CC + [CH]=COC; 423.0
C-O: [CH]=CCCC + methoxy radical, C[O]; 419.3
C-O: CCCC=C[O] + methyl radical, [CH3]; 251.8
C-H: [CH2]CCC=COC + hydrogen atom, [H]; 423.7
C-H: C[CH]CC=COC + hydrogen atom, [H]; 413.6
C-H: CC[CH]C=COC + hydrogen atom, [H]; 358.7
C-H: CCC[C]=COC + hydrogen atom, [H]; 458.4
C-H: CCCC=[C]OC + hydrogen atom, [H]; 457.7
C-H: [CH2]OC=CCCC + hydrogen atom, [H]; 410.3

C=CCNS(=O)(=O)c1ccccc1:

C-C: vinyl radical, [CH]=C + [CH2]NS(=O)(=O)c1ccccc1; 401.5
C-N: allyl radical, [CH2]C=C + [NH]S(=O)(=O)c1ccccc1; 313.4
N-S: C=CC[NH] + O=[S](=O)c1ccccc1; 312.9
C-S: C=CCN[S](=O)=O + phenyl radical, [c]1ccccc1; 356.3
C-H: [CH]=CCNS(=O)(=O)c1ccccc1 + hydrogen atom, [H]; 466.6
C-H: C=[C]CNS(=O)(=O)c1ccccc1 + hydrogen atom, [H]; 460.2
C-H: C=C[CH]NS(=O)(=O)c1ccccc1 + hydrogen atom, [H]; 338.3
N-H: C=CC[N]S(=O)(=O)c1ccccc1 + hydrogen atom, [H]; 425.4
C-H: C=CCNS(=O)(=O)c1[c]cccc1 + hydrogen atom, [H]; 478.0
C-H: C=CCNS(=O)(=O)c1c[c]ccc1 + hydrogen atom, [H]; 473.3
C-H: C=CCNS(=O)(=O)c1cc[c]cc1 + hydrogen atom, [H]; 473.1

C#CC(C)(C)CS(C)(=O)=O:

C-C: [C]#C + C[C](C)CS(C)(=O)=O; 492.3
C-C: C#C[C](C)CS(C)(=O)=O + methyl radical, [CH3]; 305.5
C-C: C#C[C](C)C + [CH2]S(C)(=O)=O; 322.5
C-S: C#CC([CH2])(C)C + C[S](=O)=O; 297.5
C-S: C#CC(C)(C)C[S](=O)=O + methyl radical, [CH3]; 297.1
C-H: [C]#CC(C)(C)CS(C)(=O)=O + hydrogen atom, [H]; 558.3
C-H: C#CC([CH2])(C)CS(C)(=O)=O + hydrogen atom, [H]; 433.1
C-H: C#CC(C)(C)[CH]S(C)(=O)=O + hydrogen atom, [H]; 421.9
C-H: C#CC(C)(C)CS([CH2])(=O)=O + hydrogen atom, [H]; 436.0